# Electron affinities of radicals, computed (gas phase, 298.15 K, machine-learned potential, ±2 kJ/mol)

radical: anion, electron affinity (kJ/mol)
C[C](C(=O)O)c1ccccc1: C[C-](C(=O)O)c1ccccc1, 192
CC(C([O])=O)c1ccccc1: CC(C(=O)[O-])c1ccccc1, 344